## Conformers, computed (isolated molecules, atoms numbered as in the SMILES, hydrogens last, from a machine-learned potential, ±0.4 kJ/mol)

### C[P@](CC=O)[C@]12CN[C@@H](OCc3nnsn3)[C@H]1O[C@H](C(F)(F)F)C2

conformer	shape	relative energy (kJ/mol)
1	C1-P2-C3-C4 81°; P2-C3-C4-O5 -100°; C1-P2-C6-C7 166°; N8-C9-O10-C11 -153°; C9-O10-C11-C12 80°	0.0
2	C1-P2-C3-C4 -20°; P2-C3-C4-O5 -91°; C1-P2-C6-C7 165°; N8-C9-O10-C11 -141°; C9-O10-C11-C12 -71°	2.2
3	C1-P2-C3-C4 72°; P2-C3-C4-O5 -8°; C1-P2-C6-C7 39°; N8-C9-O10-C11 -142°; C9-O10-C11-C12 -69°	3.9
4	C1-P2-C3-C4 -62°; P2-C3-C4-O5 -104°; C1-P2-C6-C7 162°; N8-C9-O10-C11 176°; C9-O10-C11-C12 48°	7.0

### C[P@](CC=O)[C@]12CN[C@@H](OCc3nnsn3)[C@@H]1O[C@H](C(F)(F)F)C2

conformer	shape	relative energy (kJ/mol)
1	C1-P2-C3-C4 -58°; P2-C3-C4-O5 -12°; C1-P2-C6-C7 -6°; N8-C9-O10-C11 -162°; C9-O10-C11-C12 -67°	0.0
2	C1-P2-C3-C4 -177°; P2-C3-C4-O5 -42°; C1-P2-C6-C7 -93°; N8-C9-O10-C11 -67°; C9-O10-C11-C12 -59°	0.2
3	C1-P2-C3-C4 82°; P2-C3-C4-O5 -97°; C1-P2-C6-C7 -83°; N8-C9-O10-C11 -56°; C9-O10-C11-C12 -61°	2.0
4	C1-P2-C3-C4 75°; P2-C3-C4-O5 -102°; C1-P2-C6-C7 23°; N8-C9-O10-C11 68°; C9-O10-C11-C12 85°	3.0
5	C1-P2-C3-C4 -62°; P2-C3-C4-O5 -100°; C1-P2-C6-C7 12°; N8-C9-O10-C11 -173°; C9-O10-C11-C12 -174°	6.5

### C[P@](CC=O)[C@H]1CC[C@@]2(C)CCCC[C@H]2[C@H]1C(C)(C)CCl

conformer	shape	relative energy (kJ/mol)
1	C1-P2-C3-C4 71°; P2-C3-C4-O5 -5°; C1-P2-C6-C7 83°; C15-C16-C17-C18 54°; C16-C17-C20-Cl21 -60°; P2 on C6 axial; C10 on C9 axial; C11 on C9 equatorial; C14 on C15 axial; C17 on C16 equatorial; C8 on C9 axial; C10 on C9 equatorial; C16 on C15 equatorial	0.0
2	C1-P2-C3-C4 168°; P2-C3-C4-O5 125°; C1-P2-C6-C7 134°; C15-C16-C17-C18 -172°; C16-C17-C20-Cl21 163°; P2 on C6 axial; C10 on C9 axial; C11 on C9 equatorial; C14 on C15 axial; C17 on C16 equatorial; C8 on C9 axial; C10 on C9 equatorial; C16 on C15 equatorial	0.6
3	C1-P2-C3-C4 65°; P2-C3-C4-O5 96°; C1-P2-C6-C7 84°; C15-C16-C17-C18 -157°; C16-C17-C20-Cl21 -175°; P2 on C6 axial; C10 on C9 axial; C11 on C9 equatorial; C14 on C15 axial; C17 on C16 equatorial; C8 on C9 axial; C10 on C9 equatorial; C16 on C15 equatorial	6.2
4	C1-P2-C3-C4 79°; P2-C3-C4-O5 -101°; C1-P2-C6-C7 -171°; C15-C16-C17-C18 -64°; C16-C17-C20-Cl21 -84°; P2 on C6 axial; C10 on C9 axial; C11 on C9 equatorial; C14 on C15 axial; C17 on C16 equatorial; C8 on C9 axial; C10 on C9 equatorial; C16 on C15 equatorial	11.8
5	C1-P2-C3-C4 72°; P2-C3-C4-O5 -6°; C1-P2-C6-C7 131°; C15-C16-C17-C18 -56°; C16-C17-C20-Cl21 172°; P2 on C6 axial; C10 on C9 axial; C11 on C9 equatorial; C14 on C15 axial; C17 on C16 equatorial; C8 on C9 axial; C10 on C9 equatorial; C16 on C15 equatorial	11.9

### C[P@](CC=O)[C@H]1CC[C@@]2(C)CCCC[C@@H]2[C@@H]1C(C)(C)CCl

conformer	shape	relative energy (kJ/mol)
1	C1-P2-C3-C4 71°; P2-C3-C4-O5 -104°; C1-P2-C6-C7 155°; C15-C16-C17-C18 -176°; C16-C17-C20-Cl21 57°; P2 on C6 axial; C10 on C9 axial; C11 on C9 equatorial; C14 on C15 equatorial; C17 on C16 axial; C8 on C9 equatorial; C10 on C9 axial; C16 on C15 equatorial	0.0
2	C1-P2-C3-C4 162°; P2-C3-C4-O5 -103°; C1-P2-C6-C7 155°; C15-C16-C17-C18 -97°; C16-C17-C20-Cl21 -66°; P2 on C6 axial; C10 on C9 axial; C11 on C9 equatorial; C14 on C15 equatorial; C17 on C16 axial; C8 on C9 equatorial; C10 on C9 axial; C16 on C15 equatorial	4.7
3	C1-P2-C3-C4 71°; P2-C3-C4-O5 -103°; C1-P2-C6-C7 154°; C15-C16-C17-C18 68°; C16-C17-C20-Cl21 -178°; P2 on C6 axial; C10 on C9 axial; C11 on C9 equatorial; C14 on C15 equatorial; C17 on C16 axial; C8 on C9 equatorial; C10 on C9 axial; C16 on C15 equatorial	7.1
4	C1-P2-C3-C4 72°; P2-C3-C4-O5 -102°; C1-P2-C6-C7 154°; C15-C16-C17-C18 -47°; C16-C17-C20-Cl21 86°; P2 on C6 axial; C10 on C9 axial; C11 on C9 equatorial; C14 on C15 equatorial; C17 on C16 axial; C8 on C9 equatorial; C10 on C9 axial; C16 on C15 equatorial	10.5
5	C1-P2-C3-C4 -55°; P2-C3-C4-O5 -108°; C1-P2-C6-C7 158°; C15-C16-C17-C18 -49°; C16-C17-C20-Cl21 87°; P2 on C6 axial; C10 on C9 axial; C11 on C9 equatorial; C14 on C15 equatorial; C17 on C16 axial; C8 on C9 equatorial; C10 on C9 axial; C16 on C15 equatorial	12.9

### C[P@](CC=O)[C@@H]1CC[C@]2(C)CCCC[C@@H]2[C@H]1C(C)(C)CCl

conformer	shape	relative energy (kJ/mol)
1	C1-P2-C3-C4 163°; P2-C3-C4-O5 120°; C1-P2-C6-C7 -67°; C15-C16-C17-C18 -59°; C16-C17-C20-Cl21 72°	0.0
2	C1-P2-C3-C4 77°; P2-C3-C4-O5 -102°; C1-P2-C6-C7 -59°; C15-C16-C17-C18 -50°; C16-C17-C20-Cl21 180°	2.2
3	C1-P2-C3-C4 -37°; P2-C3-C4-O5 -87°; C1-P2-C6-C7 -49°; C15-C16-C17-C18 64°; C16-C17-C20-Cl21 173°	4.3